Computed forces (±0.9 kJ/mol/Å), one bond to hydrogen stretched or pressed. Atoms in the order of the SMILES, hydrogens last

| molecule | bond | relaxed length (Å) | length (Å) | force on H, away from its neighbour (kJ/mol/Å) | energy above the relaxed shape (kJ/mol) |
| --- | --- | --- | --- | --- | --- |
| N#C[C@@H](c1ccccc1)c1ccc(F)cc1 | C3–H17 | 1.091 | 1.420 | -416.6 | 93.0 |
| CN(/C=C\O)CCCl | C1–H10 | 1.099 | 1.011 | 343.4 | 14.0 |
| Cc1ccc(/C=C/C=N)cc1 | C4–H16 | 1.083 | 0.996 | 374.5 | 15.0 |